**Calculated reaction enthalpies from bond strengths (gas phase, 298.15 K, bond dissociation enthalpies in kJ/mol, ±2 kJ/mol)**

C=CC(C)C(=O)O + hydrogen peroxide, OO → O=C(O)O + C=CC(C)O: ΔH -276.6 kJ/mol
  broken: C-C in C=CC(C)C(=O)O 317.6, O-O in hydrogen peroxide, OO 209.5
  formed: C-O in O=C(O)O 465.2, C-O in C=CC(C)O 338.5